**Enthalpies of homolysis, calculated (isolated molecules, 298.15 K, some bonds left out, machine-learned potential, ±1.9 kJ/mol)**

**NC(N)C(=O)OCS**

bond  radicals formed          enthalpy of homolysis (kJ/mol)
C-N   [NH2] + N[CH]C(=O)OCS    289
C-H   N[C](N)C(=O)OCS + [H]    312
C-S   [CH2]OC(=O)C(N)N + [SH]  314
C-C   N[CH]N + O=[C]OCS        361
S-H   NC(N)C(=O)OC[S] + [H]    367
C-H   NC(N)C(=O)O[CH]S + [H]   409
C-O   NC(N)[C]=O + [O]CS       414
N-H   [NH]C(N)C(=O)OCS + [H]   427

**O=C(F)CC1CCC1**

bond  radicals formed          enthalpy of homolysis (kJ/mol)
C-C   [CH2]C(=O)F + [CH]1CCC1  366
C-H   O=C(F)[CH]C1CCC1 + [H]   389
C-C   O=[C]F + [CH2]C1CCC1     403
C-H   O=C(F)C[C]1CCC1 + [H]    414
C-H   O=C(F)CC1C[CH]C1 + [H]   419
C-H   O=C(F)CC1[CH]CC1 + [H]   421
C-F   O=[C]CC1CCC1 + [F]       510